## Torsional profiles (calculated, isolated molecules, the rest relaxed at each angle, atoms numbered as in the SMILES, hydrogens last, machine-learned potential, ±0.004 eV)

### N#C[C@@H](Cl)CC(F)F

| C2-C3-C5-C6 angle (degrees) | relative energy (eV) |
| --- | --- |
| 0 | 0.252 |
| 30 | 0.204 |
| 60 | 0.123 |
| 90 | 0.135 |
| 120 | 0.176 |
| 150 | 0.063 |
| 180 | 0.000 |
| 210 | 0.134 |
| 240 | 0.271 |
| 270 | 0.194 |
| 300 | 0.102 |
| 330 | 0.146 |

### COc1ccc(C2=CC2)cc1

| C1-O2-C3-C4 angle (degrees) | relative energy (eV) |
| --- | --- |
| 0 | 0.008 |
| 30 | 0.054 |
| 60 | 0.131 |
| 90 | 0.150 |
| 120 | 0.134 |
| 150 | 0.054 |
| 180 | 0.000 |
| 210 | 0.054 |
| 240 | 0.134 |
| 270 | 0.150 |
| 300 | 0.131 |
| 330 | 0.054 |

### O=C1OCC[C@@H]1c1ccco1

| C5-C6-C7-C8 angle (degrees) | relative energy (eV) |
| --- | --- |
| 0 | 0.063 |
| 30 | 0.096 |
| 60 | 0.122 |
| 90 | 0.067 |
| 120 | 0.018 |
| 150 | 0.021 |
| 180 | 0.048 |
| 210 | 0.019 |
| 240 | 0.000 |
| 270 | 0.028 |
| 300 | 0.083 |
| 330 | 0.076 |